## Calculated electron affinities of radicals (isolated molecules, 298.15 K, machine-learned potential, ±0.4 kcal/mol)

radical: anion; electron affinity (kcal/mol)
- [O]CCC#CCO: [O-]CCC#CCO; 57.1
- [O]CC#CCCO: [O-]CC#CCCO; 58.4